Tautomers, calculated (isolated molecules, 298.15 K, machine-learned potential, ±1.7 kJ/mol)

| tautomer A | tautomer B | ΔH (A to B) (kJ/mol) | ΔG (A to B) (kJ/mol) |
| --- | --- | --- | --- |
| CCCN=C(O)OCC | CCCNC(=O)OCC | -80.4 | -80.7 |